Computed reaction energies (isolated molecules, 298.15 K, from a machine-learned potential, ±0.03 eV)

| reaction | type | ΔH (eV) |
| --- | --- | --- |
| OCC1CCN(F)C1 + methane, C → CC1CCN(F)C1 + methanol, CO | exchange of groups with methane | 0.282 |
| OCC1CCN(F)C1 + chlorine, ClCl → OC(Cl)C1CCN(F)C1 + hydrogen chloride, Cl | chlorination of a saturated carbon | -1.507 |
| COC1CC(C)OC1=O + chlorine, ClCl → CC1CC(OCCl)C(=O)O1 + hydrogen chloride, Cl | chlorination of a saturated carbon | -1.399 |
| COC1CC(C)OC1=O + chlorine, ClCl → COC1CC(CCl)OC1=O + hydrogen chloride, Cl | chlorination of a saturated carbon | -1.169 |
| CC(=O)Nc1cnsn1 + methane, C → ethane, CC + O=CNc1cnsn1 | exchange of groups with methane | 0.401 |
| CC(=O)Nc1cnsn1 + water, O → acetic acid, CC(=O)O + Nc1cnsn1 | hydrolysis of the C(=O)-N bond | 0.068 |
| COCCCCC(=O)O + methane, C → CCCCCOC + formic acid, O=CO | exchange of groups with methane | 0.455 |
| COCCCCC(=O)O + chlorine, ClCl → COCC(Cl)CCC(=O)O + hydrogen chloride, Cl | chlorination of a saturated carbon | -1.340 |
| Fc1cc(C(F)F)no1 + chlorine, ClCl → Fc1onc(C(F)F)c1Cl + hydrogen chloride, Cl | chlorination of the aromatic ring | -0.914 |
| Fc1cc(C(F)F)no1 + nitric acid, O[N+](=O)[O-] → O=[N+]([O-])c1c(C(F)F)noc1F + water, O | nitration of the aromatic ring with nitric acid | -0.728 |
| CC(=O)N1CCCC1=O + chlorine, ClCl → CC(=O)N1C(=O)CCC1Cl + hydrogen chloride, Cl | chlorination of a saturated carbon | -1.337 |
| CC(=O)N1CCCC1=O + methane, C → ethane, CC + O=CN1CCCC1=O | exchange of groups with methane | 0.369 |
| CC(=O)c1nc(N)co1 + chlorine, ClCl → CC(=O)c1nc(N)c(Cl)o1 + hydrogen chloride, Cl | chlorination of the aromatic ring | -1.125 |
| CC(=O)c1nc(N)co1 + hydroxylamine, NO → CC(=NO)c1nc(N)co1 + water, O | oxime formation | -0.528 |
| O=[N+]([O-])C1COOC1 + chlorine, ClCl → O=[N+]([O-])C1(Cl)COOC1 + hydrogen chloride, Cl | chlorination of a saturated carbon | -1.031 |
| O=[N+]([O-])C1COOC1 + chlorine, ClCl → O=[N+]([O-])C1COOC1Cl + hydrogen chloride, Cl | chlorination of a saturated carbon | -1.271 |